**Bond strengths of CC(=O)CN=CCCO (computed, isolated molecules, 298.15 K, ±0.5 kcal/mol)**

bond	radicals formed	bond dissociation enthalpy (kcal/mol)
O-H	CC(=O)CN=CCC[O] + [H] (hydrogen atom)	107.9
C-O	[CH2]CC=NCC(C)=O + [OH] (hydroxyl radical)	97.5
C-H	CC(=O)CN=[C]CCO + [H] (hydrogen atom)	97.5
C-H	[CH2]C(=O)CN=CCCO + [H] (hydrogen atom)	95.9
C-H	CC(=O)CN=CC[CH]O + [H] (hydrogen atom)	94.5
C-C	[CH]=NCC(C)=O + [CH2]CO	94.1
C-H	CC(=O)CN=C[CH]CO + [H] (hydrogen atom)	89.0
C-C	[CH3] (methyl radical) + O=[C]CN=CCCO	85.5
C-H	CC(=O)[CH]N=CCCO + [H] (hydrogen atom)	82.0
C-C	[CH2]C=NCC(C)=O + [CH2]O	78.1
C-C	C[C]=O (acetyl radical) + [CH2]N=CCCO	71.4
C-N	[CH2]C(C)=O + [N]=CCCO	70.0